Conformers (computed, gas phase, atoms numbered as in the SMILES, hydrogens last, ±0.4 kJ/mol)

COc1c(CNC#N)cn(/C=C(/B(O)O)c2cc(C)cnn2)c1Br:

{"conformer": "1", "shape": "C1-O2-C3-C4 114°; C3-C4-C5-N6 61°; C4-C5-N6-C7 71°; C9-N10-C11-C12 42°; C11-C12-B13-O14 158°; hydrogen bond O14-H···N22 1.90 Å", "relative_energy_kj_per_mol": 0.00}
{"conformer": "2", "shape": "C1-O2-C3-C4 -117°; C3-C4-C5-N6 102°; C4-C5-N6-C7 -57°; C9-N10-C11-C12 125°; C11-C12-B13-O14 -160°; hydrogen bond O14-H···N22 1.87 Å", "relative_energy_kj_per_mol": 6.18}
{"conformer": "3", "shape": "C1-O2-C3-C4 45°; C3-C4-C5-N6 62°; C4-C5-N6-C7 56°; C9-N10-C11-C12 41°; C11-C12-B13-O14 -21°; hydrogen bond O15-H···N22 1.90 Å", "relative_energy_kj_per_mol": 14.69}
{"conformer": "4", "shape": "C1-O2-C3-C4 152°; C3-C4-C5-N6 63°; C4-C5-N6-C7 70°; C9-N10-C11-C12 43°; C11-C12-B13-O14 146°; hydrogen bond O14-H···N22 1.94 Å", "relative_energy_kj_per_mol": 18.27}
{"conformer": "5", "shape": "C1-O2-C3-C4 -139°; C3-C4-C5-N6 129°; C4-C5-N6-C7 78°; C9-N10-C11-C12 26°; C11-C12-B13-O14 -173°", "relative_energy_kj_per_mol": 32.23}

COc1c(CNC#N)cn(/C=C(\B(O)O)c2cc(C)cnn2)c1Br:

{"conformer": "1", "shape": "C1-O2-C3-C4 -96°; C3-C4-C5-N6 81°; C4-C5-N6-C7 60°; C9-N10-C11-C12 48°; C11-C12-B13-O14 -34°; hydrogen bond O15-H···N22 1.84 Å", "relative_energy_kj_per_mol": 0.00}
{"conformer": "2", "shape": "C1-O2-C3-C4 -101°; C3-C4-C5-N6 85°; C4-C5-N6-C7 54°; C9-N10-C11-C12 43°; C11-C12-B13-O14 61°; hydrogen bond O14-H···N8 2.14 Å", "relative_energy_kj_per_mol": 2.45}
{"conformer": "3", "shape": "C1-O2-C3-C4 -155°; C3-C4-C5-N6 76°; C4-C5-N6-C7 -174°; C9-N10-C11-C12 -58°; C11-C12-B13-O14 -162°; hydrogen bond O14-H···N22 1.82 Å", "relative_energy_kj_per_mol": 25.94}
{"conformer": "4", "shape": "C1-O2-C3-C4 -115°; C3-C4-C5-N6 49°; C4-C5-N6-C7 60°; C9-N10-C11-C12 136°; C11-C12-B13-O14 148°", "relative_energy_kj_per_mol": 28.31}
{"conformer": "5", "shape": "C1-O2-C3-C4 113°; C3-C4-C5-N6 68°; C4-C5-N6-C7 69°; C9-N10-C11-C12 -131°; C11-C12-B13-O14 36°", "relative_energy_kj_per_mol": 31.32}

COc1c(CN[C@@H]2CCCO2)ccnc1S(N)(=O)=O:

{"conformer": "1", "shape": "C1-O2-C3-C4 85°; C3-C4-C5-N6 60°; C4-C5-N6-C7 -171°; C5-N6-C7-C8 176°; N14-C15-S16-N17 -5°", "relative_energy_kj_per_mol": 0.00}
{"conformer": "2", "shape": "C1-O2-C3-C4 81°; C3-C4-C5-N6 149°; C4-C5-N6-C7 171°; C5-N6-C7-C8 177°; N14-C15-S16-N17 -7°", "relative_energy_kj_per_mol": 1.68}
{"conformer": "3", "shape": "C1-O2-C3-C4 -82°; C3-C4-C5-N6 -152°; C4-C5-N6-C7 78°; C5-N6-C7-C8 179°; N14-C15-S16-N17 6°", "relative_energy_kj_per_mol": 2.85}
{"conformer": "4", "shape": "C1-O2-C3-C4 82°; C3-C4-C5-N6 -94°; C4-C5-N6-C7 -178°; C5-N6-C7-C8 176°; N14-C15-S16-N17 -9°", "relative_energy_kj_per_mol": 3.35}
{"conformer": "5", "shape": "C1-O2-C3-C4 86°; C3-C4-C5-N6 66°; C4-C5-N6-C7 60°; C5-N6-C7-C8 176°; N14-C15-S16-N17 121°", "relative_energy_kj_per_mol": 12.08}